## Conformers, calculated (isolated molecules, atoms numbered as in the SMILES, hydrogens last, machine-learned potential, ±0.1 kcal/mol)

### C=C[C@@H]1C[C@@H](C(C)(C)C)CCC1=O

conformer  shape                                ΔE (kcal/mol)
1          C1-C2-C3-C4 142°; C4-C5-C6-C7 60°    0.00
2          C1-C2-C3-C4 -4°; C4-C5-C6-C7 63°     0.06
3          C1-C2-C3-C4 -125°; C4-C5-C6-C7 62°   0.13
4          C1-C2-C3-C4 -107°; C4-C5-C6-C7 -50°  1.70
5          C1-C2-C3-C4 -6°; C4-C5-C6-C7 176°    1.96

### C=C[C@@H]1C[C@H](C(C)(C)C)CCC1=O

conformer  shape                                ΔE (kcal/mol)
1          C1-C2-C3-C4 -110°; C4-C5-C6-C7 59°   0.00
2          C1-C2-C3-C4 -5°; C4-C5-C6-C7 177°    0.40
3          C1-C2-C3-C4 -110°; C4-C5-C6-C7 -73°  3.33

### C=CCNC(=O)OCCC

conformer  shape                                                                                      ΔE (kcal/mol)
1          C1-C2-C3-N4 -120°; C2-C3-N4-C5 -94°; C3-N4-C5-O6 -13°; N4-C5-O7-C8 175°; C5-O7-C8-C9 -83°  0.00
2          C1-C2-C3-N4 -120°; C2-C3-N4-C5 -140°; C3-N4-C5-O6 7°; N4-C5-O7-C8 -177°; C5-O7-C8-C9 83°   0.11
3          C1-C2-C3-N4 120°; C2-C3-N4-C5 88°; C3-N4-C5-O6 13°; N4-C5-O7-C8 -178°; C5-O7-C8-C9 179°    0.12
4          C1-C2-C3-N4 121°; C2-C3-N4-C5 113°; C3-N4-C5-O6 6°; N4-C5-O7-C8 -178°; C5-O7-C8-C9 -178°   0.29
5          C1-C2-C3-N4 120°; C2-C3-N4-C5 103°; C3-N4-C5-O6 11°; N4-C5-O7-C8 -174°; C5-O7-C8-C9 103°   0.34